Acidities of NCCO[SiH2]CC(=O)O, calculated (isolated molecules, 298.15 K, machine-learned potential, ±2 kJ/mol)

{"ion_formed": "NCCO[SiH2]CC(=O)[O-]", "atom": "O", "deprotonation_enthalpy_kj_per_mol": 1405}
{"ion_formed": "NCCO[SiH2][CH-]C(=O)O", "atom": "C", "deprotonation_enthalpy_kj_per_mol": 1466}